**Computed isomers (gas phase, 298.15 K)**

C11H20N6O4 (±0.3 kcal/mol):

isomer	ΔH relative to the lowest isomer listed (kcal/mol)
COCNc1ccnnc1N[C@@H]([C@H](CO)N(C)C)[N+](=O)[O-]	0.0
COCNc1ccnnc1N[C@@H]([C@@H](CO)N(C)C)[N+](=O)[O-]	2.2

C14H26N8O2 (±0.3 kcal/mol):

isomer	ΔH relative to the lowest isomer listed (kcal/mol)
C[C@@H]1C[C@H]2[C@@H](C[C@@H]1NCn1nnnc1O)[C@H](N(C)C)CN2C(N)=O	0.0
C[C@@H]1C[C@H]2[C@@H](C[C@@H]1NCn1nnnc1O)[C@@H](N(C)C)CN2C(N)=O	0.8
C[C@@H]1C[C@@H]2[C@@H](C[C@@H]1NCn1nnnc1O)[C@@H](N(C)C)CN2C(N)=O	2.3
C[C@@H]1C[C@@H]2[C@@H](C[C@H]1NCn1nnnc1O)[C@H](N(C)C)CN2C(N)=O	5.3

C8H7FN4O2S (±0.7 kcal/mol):

isomer	ΔH relative to the lowest isomer listed (kcal/mol)
Cc1c(S(N)(=O)=O)ccc2nc(F)nnc12	0.0
CSc1nnc(OCc2cncnc2F)o1	8.4

C12H13NO3 (±0.3 kcal/mol):

isomer	ΔH relative to the lowest isomer listed (kcal/mol)
COC(=O)[C@@H]1C(=O)N[C@H]1Cc1ccccc1	0.0
COC(=O)[C@@H]1C(=O)N[C@@H]1Cc1ccccc1	1.3